Calculated tautomers (isolated molecules, 298.15 K, ±0.02 eV)

tautomer A	tautomer B	ΔH (A to B) (eV)	ΔG (A to B) (eV)	B at equilibrium (%)
C=CCNC=CCN	C=CCN=CCCN	-0.187	-0.165	>99
O=C(C=CCF)CCO	OCC=C(O)C=CCF	0.377	0.384	<1
C#CCC(=O)Nc1cccc(N)c1	C#CCC(O)=Nc1cccc(N)c1	0.591	0.602	<1
C#CCC(=O)Nc1cccc(N)c1	C#CC=C(O)Nc1cccc(N)c1	0.731	0.733	<1
CN(C)CNS(=O)(=O)CC(N)=O	CN(C)CNS(=O)(=O)C=C(N)O	0.692	0.691	<1
CN(C)CNS(=O)(=O)CC(N)=O	CN(C)CNS(=O)(=O)CC(=N)O	0.644	0.625	<1
Cc1cc(CN)[nH]n1	Cc1cc(CN)n[nH]1	0.057	0.033	22
CC(=O)Nc1ccncn1	CC(=O)N=c1cc[nH]cn1	0.977	0.973	<1
CC(=O)Nc1ccncn1	C=C(O)N=c1ccnc[nH]1	1.411	1.451	<1
CC(=O)Nc1ccncn1	C=C(O)N=c1cc[nH]cn1	1.551	1.590	<1
CC(=O)Nc1ccncn1	CC(=O)N=c1ccnc[nH]1	0.355	0.381	<1